## Calculated interaction energies of hydrogen sulfide (S) and carbon disulfide (S=C=S), S···S (isolated molecules, molecules kept rigid in the shapes that they have in contact, zero with the same shapes far apart, machine-learned potential, ±0.4 kJ/mol)

distance (Å): energy (kJ/mol)
- 3.36: -2.4
- 3.56: -5.9
- 3.76: -6.7
- 3.96: -6.3
- 4.16: -5.5
- 4.46: -4.1
- 4.76: -2.9
- 5.26: -1.6
- 5.76: -0.9
- 6.76: -0.3
- 7.76: -0.1
- 9.76: 0.0